## Geometry and vibrations (computed, gas phase, Å, at the energy minimum)

### COc1ccc(CO/C=C\O)cc1, C10H12O3

Vibrational wavenumbers, cm⁻¹: 21, 32, 48, 91, 130, 171, 190, 251, 259, 328, 348, 402, 422, 472, 489, 523, 563, 594, 645, 718, 739, 749, 774, 826, 840, 858, 881, 946, 971, 982, 1026, 1037, 1082, 1091, 1127, 1132, 1183, 1194, 1214, 1229, 1244, 1280, 1299, 1338, 1360, 1366, 1390, 1430, 1456, 1480, 1505, 1507, 1518, 1556, 1632, 1666, 1733, 3024, 3032, 3092, 3109, 3160, 3173, 3183, 3208, 3209, 3222, 3251, 3786
Zero-point energy: 128.4 kcal/mol
Entropy at 298.15 K (vibrations below 60 cm^-1 counted as 60): 467.5 J/(mol K)
Rotational constants (GHz): 2.227, 0.313, 0.307

25
COc1ccc(CO/C=C\O)cc1 C10H12O3
C -1.0384 -2.5224 -3.4803
H 1.4868 4.4110 0.8142
H -2.0007 -0.8107 -1.9370
H 1.5763 -1.2472 1.4463
C -0.1689 -1.8159 -1.4008
H -0.7652 -3.2345 -4.2513
H -1.0787 -1.5194 -3.9082
C 0.8766 2.4358 1.2555
H 1.7230 3.1950 3.3463
C 0.7907 -1.1599 0.7074
H -2.0546 0.5552 0.0974
C -1.2426 -0.1467 -0.0450
C 1.3867 3.6305 1.5493
H 1.6406 -2.6336 -0.6094
H -1.1984 1.1802 2.1999
H -0.2083 -0.0170 3.0531
C 0.8373 -1.9324 -0.4356
C -1.2155 -0.9224 -1.2059
H 0.5333 2.1670 0.2677
O -0.0330 -2.6149 -2.4899
H -2.0167 -2.7832 -3.0737
C -0.2751 0.5969 2.1571
C -0.2540 -0.2531 0.9204
O 0.8508 1.4747 2.2390
O 1.8481 3.9671 2.7837

### COc1ccc(CO/C=C/[Si](C)(C)C)cc1, C13H20O2Si

Vibrational wavenumbers, cm⁻¹: 19, 22, 25, 71, 86, 106, 134, 151, 154, 172, 180, 190, 194, 209, 235, 253, 262, 283, 320, 328, 358, 389, 421, 458, 517, 530, 599, 638, 648, 675, 699, 700, 714, 753, 757, 762, 814, 817, 822, 839, 851, 860, 863, 901, 941, 974, 982, 988, 1028, 1042, 1083, 1128, 1168, 1184, 1193, 1214, 1234, 1262, 1281, 1285, 1286, 1293, 1301, 1336, 1345, 1380, 1401, 1454, 1458, 1460, 1462, 1470, 1471, 1479, 1480, 1502, 1507, 1518, 1556, 1632, 1646, 1666, 3020, 3025, 3025, 3027, 3032, 3087, 3097, 3105, 3107, 3108, 3112, 3113, 3113, 3152, 3156, 3165, 3182, 3189, 3207, 3219
Zero-point energy: 188.9 kcal/mol
Entropy at 298.15 K (vibrations below 60 cm^-1 counted as 60): 586.2 J/(mol K)
Rotational constants (GHz): 0.709, 0.228, 0.198

36
COc1ccc(CO/C=C/[Si](C)(C)C)cc1 C13H20O2Si
H -3.6988 -0.3147 -0.8500
C -0.3781 -3.0863 -0.5538
H 1.4778 -5.9684 1.2012
O -2.6626 1.0998 0.0927
C -1.1441 -2.5406 1.6668
H 2.3474 1.2899 1.3340
C -1.8592 -1.4711 1.1608
H -2.2814 0.2420 -1.7496
H 0.4248 3.6601 1.9651
H 1.5579 4.7283 1.1426
C 0.6926 4.0800 0.9947
C -1.8452 -1.1846 -0.2066
H 0.7366 4.1439 -2.2559
H -0.1338 4.7061 0.6554
C 2.5589 1.7415 0.3642
C -0.3550 1.6191 -0.4670
C -0.4008 -3.3565 0.8099
H -2.4261 -0.8380 1.8294
H 3.4491 2.3643 0.4659
C 1.0288 -5.2200 0.5568
C -2.6496 -0.0379 -0.7590
H 0.3968 -5.7111 -0.1854
Si 1.1012 2.7413 -0.2438
H 1.7558 2.7576 -2.6355
H -0.2542 0.7481 -1.1060
C -1.0996 -1.9973 -1.0456
C 1.5506 3.5210 -1.8833
H 0.1945 -3.6948 -1.2363
H -1.6722 2.6622 0.8338
O 0.2672 -4.3816 1.4025
H -1.0660 -1.7842 -2.1072
H -1.1446 -2.7668 2.7234
H 2.4407 4.1457 -1.7924
H 1.8149 -4.6589 0.0483
H 2.7944 0.9349 -0.3321
C -1.5189 1.8271 0.1620

### COc1ccc(CO/C=C\[Si](C)(C)C)cc1, C13H20O2Si

Vibrational wavenumbers, cm⁻¹: 14, 19, 27, 50, 80, 85, 137, 150, 165, 167, 171, 179, 187, 211, 220, 228, 255, 274, 320, 337, 372, 417, 422, 491, 519, 553, 600, 640, 672, 676, 696, 701, 713, 717, 733, 764, 773, 792, 828, 834, 848, 863, 864, 877, 949, 952, 977, 982, 1030, 1051, 1082, 1124, 1137, 1183, 1193, 1213, 1223, 1238, 1278, 1283, 1290, 1291, 1308, 1336, 1342, 1390, 1409, 1455, 1456, 1462, 1463, 1468, 1471, 1480, 1481, 1504, 1507, 1518, 1557, 1631, 1655, 1666, 3022, 3023, 3025, 3026, 3027, 3090, 3097, 3106, 3109, 3110, 3111, 3116, 3118, 3131, 3159, 3167, 3172, 3194, 3209, 3221
Zero-point energy: 188.6 kcal/mol
Entropy at 298.15 K (vibrations below 60 cm^-1 counted as 60): 591.0 J/(mol K)
Rotational constants (GHz): 0.938, 0.197, 0.176

36
COc1ccc(CO/C=C\[Si](C)(C)C)cc1 C13H20O2Si
C 0.7156 -2.1970 0.4497
H -0.0819 1.9436 -1.9598
H -5.3366 -0.0763 1.2414
H -0.3985 -3.0885 2.7636
Si 2.3296 1.3714 -1.8114
C 1.8543 -0.1519 0.5338
H 0.5770 1.5611 -3.5530
C -0.5824 -1.7665 1.0793
H -2.5749 -2.4456 3.7555
H 3.4180 0.3721 -3.8022
H 0.5474 -2.9717 -0.2968
C -1.3864 -0.8085 0.4768
C -5.0312 0.2245 2.2449
C 2.9918 3.1070 -2.0164
H -1.0535 -0.3309 -0.4345
H 4.4464 0.2106 -2.3762
C 2.3251 0.9826 0.0093
C -2.6076 -0.4366 1.0357
O -4.2057 -0.7548 2.8439
C -2.2323 -1.9991 2.8336
H 3.0126 3.3984 -3.0674
C 0.5934 1.2777 -2.4991
H 4.0081 3.1870 -1.6283
H 3.0559 -0.8553 -2.5826
C -3.0346 -1.0389 2.2160
C 3.4164 0.1630 -2.7311
H 1.3853 -2.6030 1.2135
H -4.5258 1.1905 2.1962
H -5.9066 0.3057 2.8800
H 2.3730 3.8294 -1.4819
O 1.3648 -1.1481 -0.2572
H 2.7216 1.6887 0.7296
H -3.2051 0.3156 0.5448
H 1.8374 -0.3664 1.5986
H 0.2077 0.2610 -2.4179
C -1.0183 -2.3508 2.2696

### COc1ccc(CO/C=C\c2ccco2)cc1, C14H14O3

Vibrational wavenumbers, cm⁻¹: 11, 26, 40, 70, 92, 102, 143, 187, 213, 256, 277, 293, 314, 339, 383, 422, 484, 510, 519, 561, 609, 635, 644, 687, 714, 741, 756, 764, 790, 822, 830, 834, 846, 880, 901, 918, 940, 953, 979, 1004, 1030, 1030, 1061, 1082, 1111, 1127, 1139, 1170, 1183, 1195, 1213, 1224, 1234, 1250, 1271, 1288, 1314, 1337, 1340, 1393, 1408, 1446, 1457, 1480, 1506, 1507, 1518, 1538, 1556, 1617, 1631, 1666, 1705, 3018, 3022, 3090, 3097, 3157, 3168, 3168, 3186, 3206, 3220, 3221, 3259, 3284, 3291
Zero-point energy: 157.1 kcal/mol
Entropy at 298.15 K (vibrations below 60 cm^-1 counted as 60): 520.4 J/(mol K)
Rotational constants (GHz): 0.848, 0.217, 0.187

31
COc1ccc(CO/C=C\c2ccco2)cc1 C14H14O3
H 2.1471 1.6952 -2.4283
C 0.1090 -3.3888 1.1268
H 1.9926 -2.7549 1.9035
H -0.6112 5.3294 -2.7271
O 1.7859 1.1310 0.8176
H -3.7131 -4.5560 -0.5627
H -2.2290 -1.3262 -0.2240
C -0.4828 4.6242 -0.6109
C 2.1583 0.9815 -0.4787
C 0.8421 -1.0843 1.1905
H 2.7963 0.1342 -0.6990
H 0.2727 -4.4389 1.3208
H -3.7568 -2.9640 0.2254
O 0.5737 3.6817 -2.3355
C -3.1665 -3.6328 -0.4035
C -0.2648 4.6769 -1.9475
C -1.3169 -1.6523 0.2505
H -2.9756 -3.1520 -1.3643
H -0.5297 0.3378 0.3686
C -0.3506 -0.7059 0.5904
C 0.2754 3.5140 -0.1263
H 2.8796 -0.4858 1.4995
H 0.3646 3.1623 0.8845
O -1.9582 -4.0003 0.2329
H -1.1021 5.2938 -0.0413
H 1.7326 0.2590 2.6175
C 1.0620 -2.4389 1.4485
C 1.7787 1.8483 -1.4254
C 0.9000 2.9707 -1.2129
C -1.0877 -2.9972 0.5232
C 1.8744 -0.0618 1.5867

### COc1ccc(CO/C=C/c2cccs2)cc1, C14H14O2S

Vibrational wavenumbers, cm⁻¹: 17, 20, 25, 76, 94, 109, 135, 142, 233, 239, 263, 291, 325, 356, 357, 391, 421, 466, 512, 519, 522, 582, 584, 642, 647, 697, 714, 734, 764, 781, 806, 828, 835, 844, 850, 872, 910, 947, 950, 977, 986, 1030, 1044, 1062, 1082, 1098, 1129, 1183, 1184, 1193, 1213, 1231, 1245, 1259, 1289, 1301, 1318, 1335, 1342, 1361, 1393, 1406, 1455, 1480, 1483, 1504, 1507, 1518, 1557, 1566, 1632, 1667, 1695, 3022, 3028, 3091, 3097, 3159, 3166, 3189, 3189, 3194, 3207, 3207, 3222, 3223, 3255
Zero-point energy: 155.1 kcal/mol
Entropy at 298.15 K (vibrations below 60 cm^-1 counted as 60): 530.0 J/(mol K)
Rotational constants (GHz): 0.711, 0.193, 0.171

31
COc1ccc(CO/C=C/c2cccs2)cc1 C14H14O2S
H -1.9554 2.5730 1.3401
C -0.0113 -2.5369 -1.6675
C -1.1786 -2.1684 -1.0045
H -2.4907 -0.5510 -0.4982
C -1.3132 2.1907 0.5578
C 2.3945 2.4348 3.5770
H 0.2516 -5.7389 -1.2469
H -1.7761 -2.8978 -0.4805
H 2.6591 1.5378 1.5666
C 0.7462 -1.5681 -2.3272
C 1.3719 3.0137 4.2680
C 0.6864 2.2876 1.9929
C 2.0022 2.0204 2.2750
C -1.5858 -0.8353 -1.0178
H -0.4453 2.2351 -1.8720
C 0.3326 -0.2474 -2.3213
C -1.3000 1.5694 -1.7226
H 3.3877 2.3090 3.9792
H -0.3382 -4.6213 0.0023
C -0.8415 0.1356 -1.6714
C -0.2772 -4.8085 -1.0710
H -1.2843 -4.8790 -1.4850
H 1.3828 3.4169 5.2662
O 0.4748 -3.8046 -1.7239
H 1.6540 -1.8718 -2.8279
O -2.0266 1.9776 -0.5726
H 0.6145 1.5618 -0.0299
H -1.9957 1.7178 -2.5471
C -0.0022 1.9880 0.7492
H 0.9342 0.4986 -2.8263
S -0.0706 3.0610 3.3391

### CP(C)/C=C\OCC=O, C6H11O2P

Vibrational wavenumbers, cm⁻¹: 55, 73, 102, 150, 189, 200, 215, 223, 239, 266, 289, 334, 466, 639, 699, 715, 728, 755, 760, 811, 836, 855, 893, 923, 972, 973, 1008, 1105, 1168, 1294, 1315, 1326, 1336, 1390, 1403, 1417, 1465, 1468, 1468, 1475, 1483, 1657, 1792, 2937, 3025, 3026, 3041, 3091, 3111, 3113, 3113, 3131, 3133, 3192
Zero-point energy: 101.3 kcal/mol
Entropy at 298.15 K (vibrations below 60 cm^-1 counted as 60): 433.1 J/(mol K)
Rotational constants (GHz): 2.069, 1.005, 0.846

20
CP(C)/C=C\OCC=O C6H11O2P
H 1.9333 -0.4156 2.3568
H 1.4490 0.9817 -2.4841
C -0.0543 0.3903 -1.1474
C 1.1818 0.8142 -1.4493
C 2.1356 1.0386 0.7168
H -0.6736 0.2578 -2.0313
H -2.4443 1.7194 0.1812
O 2.2537 1.1063 -0.6803
H 3.0337 1.5123 1.1187
H 1.2653 1.5890 1.0799
C -1.1989 -1.8414 0.0234
C 2.0868 -0.3691 1.2642
C -2.4986 0.6336 0.1238
H -2.8930 0.3485 -0.8528
H -1.6675 -1.9441 -0.9564
P -0.8360 -0.0868 0.4173
O 2.2419 -1.3631 0.6027
H -0.2676 -2.4052 0.0365
H -3.1815 0.2833 0.8973
H -1.8658 -2.2497 0.7829